Relaxed molecules, computed positions (Å). Atoms in the order of the SMILES, hydrogens last

C1: at (0.410, 4.944, 0.087)
C2: at (0.912, 3.812, -0.403)
C3: at (0.234, 2.498, -0.169)
O4: at (1.213, 1.587, 0.323)
C5: at (0.788, 0.323, 0.558)
C6: at (-0.446, -0.168, 0.382)
C7: at (-0.804, -1.563, 0.667)
C8: at (-1.911, -2.128, 0.033)
C9: at (-2.271, -3.453, 0.259)
C10: at (-1.540, -4.259, 1.127)
C11: at (-1.921, -5.690, 1.379)
C12: at (-0.439, -3.690, 1.772)
C13: at (-0.082, -2.368, 1.556)
C14: at (2.172, 3.787, -1.216)
C15: at (1.962, 3.320, -2.633)
O16: at (0.908, 3.051, -3.148)
O17: at (3.134, 3.240, -3.294)
H18: at (-0.485, 4.943, 0.694)
H19: at (0.875, 5.898, -0.114)
H20: at (-0.574, 2.605, 0.558)
H21: at (-0.176, 2.113, -1.106)
H22: at (1.606, -0.286, 0.917)
H23: at (-1.229, 0.456, -0.026)
H24: at (-2.493, -1.526, -0.652)
H25: at (-3.133, -3.863, -0.250)
H26: at (-2.172, -5.849, 2.428)
H27: at (-2.783, -5.976, 0.780)
H28: at (-1.100, -6.363, 1.133)
H29: at (0.136, -4.288, 2.468)
H30: at (0.755, -1.953, 2.102)
H31: at (2.625, 4.778, -1.261)
H32: at (2.907, 3.122, -0.763)
H33: at (2.921, 2.946, -4.188)

Bonds of each atom but hydrogen, with their lengths:
C1: C2 1.332, H18 1.081, H19 1.080
C2: C1 1.332, C3 1.497, C14 1.500
C3: C2 1.497, O4 1.425, H20 1.092, H21 1.093
O4: C3 1.425, C5 1.354
C5: O4 1.354, C6 1.340, H22 1.081
C6: C5 1.340, C7 1.468, H23 1.081
C7: C6 1.468, C8 1.395, C13 1.400
C8: C7 1.395, C9 1.392, H24 1.082
C9: C8 1.392, C10 1.392, H25 1.082
C10: C9 1.392, C11 1.502, C12 1.397
C11: C10 1.502, H26 1.090, H27 1.088, H28 1.090
C12: C10 1.397, C13 1.386, H29 1.083
C13: C7 1.400, C12 1.386, H30 1.082
C14: C2 1.500, C15 1.507, H31 1.091, H32 1.090
C15: C14 1.507, O16 1.204, O17 1.348
O16: C15 1.204
O17: C15 1.348, H33 0.965

Double bonds: C1=C2, C5=C6, C15=O16
Aromatic bonds: C7:C8, C7:C13, C8:C9, C9:C10, C10:C12, C12:C13

SMILES: C=C(CO/C=C/c1ccc(C)cc1)CC(=O)O


C1: at (-3.101, -0.701, 0.429)
C2: at (-2.161, -0.347, -0.697)
O3: at (-2.294, -0.815, -1.814)
N4: at (-1.184, 0.549, -0.378)
C5: at (-0.115, 0.812, -1.309)
N6: at (1.085, 0.045, -1.053)
C7: at (1.211, -1.208, -1.568)
O8: at (2.114, -1.972, -1.287)
C9: at (2.071, 0.494, -0.088)
C10: at (1.797, 0.059, 1.346)
N11: at (0.672, 0.801, 1.931)
H12: at (-3.082, -1.780, 0.567)
H13: at (-2.845, -0.208, 1.363)
H14: at (-4.111, -0.422, 0.138)
H15: at (-0.949, 0.701, 0.596)
H16: at (-0.489, 0.571, -2.300)
H17: at (0.148, 1.868, -1.269)
H18: at (0.408, -1.460, -2.274)
H19: at (2.130, 1.584, -0.144)
H20: at (3.030, 0.083, -0.395)
H21: at (1.550, -1.002, 1.341)
H22: at (2.721, 0.179, 1.920)
H23: at (0.436, 0.408, 2.833)
H24: at (0.953, 1.758, 2.111)

Bonds of each atom but hydrogen, with their lengths:
C1: C2 1.509, H12 1.088, H13 1.087, H14 1.087
C2: C1 1.509, O3 1.218, N4 1.363
O3: C2 1.218
N4: C2 1.363, C5 1.442, H15 1.013
C5: N4 1.442, N6 1.447, H16 1.086, H17 1.089
N6: C5 1.447, C7 1.361, C9 1.451
C7: N6 1.361, O8 1.216, H18 1.099
O8: C7 1.216
C9: N6 1.451, C10 1.523, H19 1.093, H20 1.088
C10: C9 1.523, N11 1.469, H21 1.089, H22 1.094
N11: C10 1.469, H23 1.012, H24 1.014

Double bonds: C2=O3, C7=O8

SMILES: CC(=O)NCN(C=O)CCN


C1: at (-2.223, -1.034, 0.275)
C2: at (-0.879, -0.796, -0.406)
C3: at (-1.071, -0.299, -1.833)
C4: at (-0.046, 0.178, 0.389)
C5: at (0.756, -0.298, 1.553)
C6: at (1.463, 0.134, 0.279)
Si7: at (2.429, 1.705, 0.262)
H8: at (-2.825, -1.748, -0.286)
H9: at (-2.089, -1.417, 1.286)
H10: at (-2.786, -0.101, 0.340)
H11: at (-0.332, -1.744, -0.436)
H12: at (-0.114, -0.161, -2.335)
H13: at (-1.667, -0.999, -2.417)
H14: at (-1.592, 0.661, -1.832)
H15: at (-0.488, 1.165, 0.488)
H16: at (0.839, 0.338, 2.422)
H17: at (0.737, -1.358, 1.768)
H18: at (1.838, -0.686, -0.325)
H19: at (2.530, 2.264, -1.102)
H20: at (3.798, 1.516, 0.786)
H21: at (1.723, 2.680, 1.124)

Bonds of each atom but hydrogen, with their lengths:
C1: C2 1.525, H8 1.089, H9 1.089, H10 1.092
C2: C1 1.525, C3 1.523, C4 1.508, H11 1.095
C3: C2 1.523, H12 1.089, H13 1.089, H14 1.092
C4: C2 1.508, C5 1.492, C6 1.514, H15 1.086
C5: C4 1.492, C6 1.520, H16 1.080, H17 1.082
C6: C4 1.514, C5 1.520, Si7 1.844, H18 1.085
Si7: C6 1.844, H19 1.478, H20 1.478, H21 1.481

SMILES: CC(C)[C@H]1C[C@@H]1[SiH3]